# Computed enthalpies of homolysis (isolated molecules, 298.15 K, ±2 kJ/mol)

## C#CC1CCCC1C#C

bond: radicals formed | enthalpy of homolysis (kJ/mol)
C-H: C#C[C]1CCCC1C#C + hydrogen atom ([H]) | 358.3
C-H: C#CC1C[CH]CC1C#C + hydrogen atom ([H]) | 403.0
C-H: C#CC1[CH]CCC1C#C + hydrogen atom ([H]) | 410.5
C-C: [C]#C + C#CC1[CH]CCC1 | 511.0
C-H: [C]#CC1CCCC1C#C + hydrogen atom ([H]) | 557.5

## C#CC1CCCC1C(=O)O

C-H: C#C[C]1CCCC1C(=O)O + hydrogen atom ([H]) | 357.7
C-C: C#CC1[CH]CCC1 + O=[C]O | 378.1
C-H: C#CC1CCC[C]1C(=O)O + hydrogen atom ([H]) | 378.6
C-H: C#CC1CC[CH]C1C(=O)O + hydrogen atom ([H]) | 404.9
C-H: C#CC1C[CH]CC1C(=O)O + hydrogen atom ([H]) | 407.5
C-H: C#CC1[CH]CCC1C(=O)O + hydrogen atom ([H]) | 412.5
C-O: C#CC1CCCC1[C]=O + hydroxyl radical ([OH]) | 457.0
O-H: C#CC1CCCC1C([O])=O + hydrogen atom ([H]) | 458.6
C-C: [C]#C + O=C(O)C1[CH]CCC1 | 509.8
C-H: [C]#CC1CCCC1C(=O)O + hydrogen atom ([H]) | 556.6

## C#CC1CCCC1C(C)=O

C-C: C#CC1[CH]CCC1 + acetyl radical (C[C]=O) | 342.7
C-H: C#C[C]1CCCC1C(C)=O + hydrogen atom ([H]) | 353.6
C-C: C#CC1CCCC1[C]=O + methyl radical ([CH3]) | 356.4
C-H: C#CC1CCC[C]1C(C)=O + hydrogen atom ([H]) | 370.7
C-H: C#CC1CCCC1C([CH2])=O + hydrogen atom ([H]) | 402.6
C-H: C#CC1C[CH]CC1C(C)=O + hydrogen atom ([H]) | 409.4
C-H: C#CC1CC[CH]C1C(C)=O + hydrogen atom ([H]) | 411.8
C-H: C#CC1[CH]CCC1C(C)=O + hydrogen atom ([H]) | 414.3
C-C: [C]#C + CC(=O)C1[CH]CCC1 | 512.7
C-H: [C]#CC1CCCC1C(C)=O + hydrogen atom ([H]) | 557.7